# Proton affinities of CN(C)c1cccc(C(=O)OCCO)c1, computed (isolated molecules, 298.15 K, from a machine-learned potential, ±0.03 eV)

ion formed,atom,proton affinity (eV)
C[NH+](C)c1cccc(C(=O)OCCO)c1,N,9.679
CN(C)c1cccc(C(=[OH+])OCCO)c1,O,9.410
CN(C)c1cccc(C(=O)[OH+]CCO)c1,O,8.396